# Conformers (calculated, gas phase, atoms numbered as in the SMILES, hydrogens last, ±0.004 eV)

## COCCC(=O)CCC#N

conformer: shape, relative energy (eV)
1: C1-O2-C3-C4 179°; O2-C3-C4-C5 -60°; C3-C4-C5-O6 -74°; C4-C5-C7-C8 -175°; C5-C7-C8-C9 180°, 0.000
2: C1-O2-C3-C4 -169°; O2-C3-C4-C5 62°; C3-C4-C5-O6 85°; C4-C5-C7-C8 153°; C5-C7-C8-C9 -68°, 0.014
3: C1-O2-C3-C4 180°; O2-C3-C4-C5 -57°; C3-C4-C5-O6 143°; C4-C5-C7-C8 -174°; C5-C7-C8-C9 -179°, 0.042
4: C1-O2-C3-C4 180°; O2-C3-C4-C5 -180°; C3-C4-C5-O6 -1°; C4-C5-C7-C8 180°; C5-C7-C8-C9 -179°, 0.043

## COCCC(=O)CCN

1: C1-O2-C3-C4 -178°; O2-C3-C4-C5 63°; C3-C4-C5-O6 68°; C4-C5-C7-C8 179°; C5-C7-C8-N9 67°, 0.000
2: C1-O2-C3-C4 67°; O2-C3-C4-C5 48°; C3-C4-C5-O6 -128°; C4-C5-C7-C8 169°; C5-C7-C8-N9 -64°, 0.058
3: C1-O2-C3-C4 -70°; O2-C3-C4-C5 87°; C3-C4-C5-O6 29°; C4-C5-C7-C8 -171°; C5-C7-C8-N9 65°, 0.078
4: C1-O2-C3-C4 -77°; O2-C3-C4-C5 -175°; C3-C4-C5-O6 -11°; C4-C5-C7-C8 170°; C5-C7-C8-N9 -64°, 0.085
5: C1-O2-C3-C4 -180°; O2-C3-C4-C5 179°; C3-C4-C5-O6 -2°; C4-C5-C7-C8 178°; C5-C7-C8-N9 -176°, 0.094

## COCCC(=O)CN

1: C1-O2-C3-C4 -177°; O2-C3-C4-C5 63°; C3-C4-C5-O6 68°; C4-C5-C7-N8 177°; C5-C7-N8-H18 -61°, 0.000
2: C1-O2-C3-C4 175°; O2-C3-C4-C5 -63°; C3-C4-C5-O6 -71°; C4-C5-C7-N8 -171°; C5-C7-N8-H18 -19°, 0.045
3: C1-O2-C3-C4 179°; O2-C3-C4-C5 180°; C3-C4-C5-O6 8°; C4-C5-C7-N8 -164°; C5-C7-N8-H18 -28°, 0.060
4: C1-O2-C3-C4 -177°; O2-C3-C4-C5 60°; C3-C4-C5-O6 79°; C4-C5-C7-N8 6°; C5-C7-N8-H18 67°; hydrogen bond N8-H···O2 2.25 Å, 0.062
5: C1-O2-C3-C4 78°; O2-C3-C4-C5 174°; C3-C4-C5-O6 1°; C4-C5-C7-N8 178°; C5-C7-N8-H18 54°, 0.102

## COCCC(=O)CN(C)C

1: C1-O2-C3-C4 -174°; O2-C3-C4-C5 70°; C3-C4-C5-O6 35°; C4-C5-C7-N8 42°; C5-C7-N8-C9 -172°, 0.000
2: C1-O2-C3-C4 177°; O2-C3-C4-C5 -62°; C3-C4-C5-O6 -68°; C4-C5-C7-N8 55°; C5-C7-N8-C9 70°, 0.023
3: C1-O2-C3-C4 -179°; O2-C3-C4-C5 54°; C3-C4-C5-O6 -135°; C4-C5-C7-N8 49°; C5-C7-N8-C9 71°, 0.024
4: C1-O2-C3-C4 67°; O2-C3-C4-C5 46°; C3-C4-C5-O6 -123°; C4-C5-C7-N8 43°; C5-C7-N8-C9 -166°, 0.027
5: C1-O2-C3-C4 -180°; O2-C3-C4-C5 -180°; C3-C4-C5-O6 0°; C4-C5-C7-N8 43°; C5-C7-N8-C9 -168°, 0.032

## COCCC(=O)CP(C)C

1: C1-O2-C3-C4 177°; O2-C3-C4-C5 -64°; C3-C4-C5-O6 -79°; C4-C5-C7-P8 76°; C5-C7-P8-C9 75°, 0.000
2: C1-O2-C3-C4 -179°; O2-C3-C4-C5 -179°; C3-C4-C5-O6 -8°; C4-C5-C7-P8 -101°; C5-C7-P8-C9 41°, 0.004
3: C1-O2-C3-C4 -179°; O2-C3-C4-C5 179°; C3-C4-C5-O6 6°; C4-C5-C7-P8 86°; C5-C7-P8-C9 177°, 0.005
4: C1-O2-C3-C4 -178°; O2-C3-C4-C5 64°; C3-C4-C5-O6 77°; C4-C5-C7-P8 -95°; C5-C7-P8-C9 45°, 0.008
5: C1-O2-C3-C4 82°; O2-C3-C4-C5 65°; C3-C4-C5-O6 46°; C4-C5-C7-P8 70°; C5-C7-P8-C9 64°, 0.028

## COCCC(=O)CS

1: C1-O2-C3-C4 179°; O2-C3-C4-C5 -177°; C3-C4-C5-O6 9°; C4-C5-C7-S8 84°; C5-C7-S8-H18 62°, 0.000
2: C1-O2-C3-C4 -179°; O2-C3-C4-C5 -55°; C3-C4-C5-O6 146°; C4-C5-C7-S8 -65°; C5-C7-S8-H18 -62°, 0.002
3: C1-O2-C3-C4 -174°; O2-C3-C4-C5 70°; C3-C4-C5-O6 26°; C4-C5-C7-S8 75°; C5-C7-S8-H18 54°, 0.008
4: C1-O2-C3-C4 -68°; O2-C3-C4-C5 -46°; C3-C4-C5-O6 131°; C4-C5-C7-S8 -59°; C5-C7-S8-H18 -63°, 0.027
5: C1-O2-C3-C4 180°; O2-C3-C4-C5 -57°; C3-C4-C5-O6 139°; C4-C5-C7-S8 -166°; C5-C7-S8-H18 -18°, 0.037